Electron affinities of radicals (computed, isolated molecules, 298.15 K, ±0.5 kcal/mol):

{"radical": "NCC([O])=CC(=O)CS", "anion": "NCC([O-])=CC(=O)CS", "electron_affinity_kcal_per_mol": 76.0}
{"radical": "NCC(O)=CC(=O)C[S]", "anion": "NCC(O)=CC(=O)C[S-]", "electron_affinity_kcal_per_mol": 61.6}
{"radical": "COC(=O)[C]1CCC(=O)C(S)C1", "anion": "COC(=O)[C-]1CCC(=O)C(S)C1", "electron_affinity_kcal_per_mol": 49.5}
{"radical": "COC(=O)C1CCC(=O)[C](S)C1", "anion": "COC(=O)C1CCC(=O)[C-](S)C1", "electron_affinity_kcal_per_mol": 42.0}
{"radical": "COC(=O)C1CCC(=O)C([S])C1", "anion": "COC(=O)C1CCC(=O)C([S-])C1", "electron_affinity_kcal_per_mol": 63.8}
{"radical": "CCC(Br)CC[O]", "anion": "CCC(Br)CC[O-]", "electron_affinity_kcal_per_mol": 52.2}